## Conformers of CS(=O)(=O)/C=C/C=C\c1cccs1, computed (gas phase, atoms numbered as in the SMILES, hydrogens last, ±0.4 kJ/mol)

conformer: shape | ΔE (kJ/mol)
1: C1-S2-C5-C6 109°; C5-C6-C7-C8 -171°; C7-C8-C9-C10 30° | 0.00
2: C1-S2-C5-C6 -115°; C5-C6-C7-C8 -173°; C7-C8-C9-C10 31° | 1.45